Bond dissociation enthalpy by substituent, calculated (gas phase, 298.15 K, ±2 kJ/mol)

substituent: molecule; product; bond dissociation enthalpy (kJ/mol)
dimethylamino: COc1c[nH]c2cc(N(C)C)ccc12; COc1c[nH]c2[c]c(N(C)C)ccc12 + [H]; 468.9
tert-butyl: COc1c[nH]c2cc(C(C)(C)C)ccc12; COc1c[nH]c2[c]c(C(C)(C)C)ccc12 + [H]; 469.8
carbamoyl: COc1c[nH]c2cc(C(N)=O)ccc12; COc1c[nH]c2[c]c(C(N)=O)ccc12 + [H]; 472.0
methylthio: COc1c[nH]c2cc(SC)ccc12; COc1c[nH]c2[c]c(SC)ccc12 + [H]; 472.5
acetyl: COc1c[nH]c2cc(C(C)=O)ccc12; COc1c[nH]c2[c]c(C(C)=O)ccc12 + [H]; 473.6
isopropyl: COc1c[nH]c2cc(C(C)C)ccc12; COc1c[nH]c2[c]c(C(C)C)ccc12 + [H]; 473.8
vinyl: C=Cc1ccc2c(OC)c[nH]c2c1; C=Cc1[c]c2[nH]cc(OC)c2cc1 + [H]; 473.9
cyclopropyl: COc1c[nH]c2cc(C3CC3)ccc12; COc1c[nH]c2[c]c(C3CC3)ccc12 + [H]; 474.5
aminomethyl: COc1c[nH]c2cc(CN)ccc12; COc1c[nH]c2[c]c(CN)ccc12 + [H]; 474.7
H: COc1c[nH]c2ccccc12; COc1c[nH]c2[c]cccc12 + [H]; 474.9
ethyl: CCc1ccc2c(OC)c[nH]c2c1; CCc1[c]c2[nH]cc(OC)c2cc1 + [H]; 474.9
methyl: COc1c[nH]c2cc(C)ccc12; COc1c[nH]c2[c]c(C)ccc12 + [H]; 475.1
phenyl: COc1c[nH]c2cc(-c3ccccc3)ccc12; COc1c[nH]c2[c]c(-c3ccccc3)ccc12 + [H]; 475.2
benzyl: COc1c[nH]c2cc(Cc3ccccc3)ccc12; COc1c[nH]c2[c]c(Cc3ccccc3)ccc12 + [H]; 475.2
methoxy: COc1ccc2c(OC)c[nH]c2c1; COc1[c]c2[nH]cc(OC)c2cc1 + [H]; 476.6
acetoxy: COc1c[nH]c2cc(OC(C)=O)ccc12; COc1c[nH]c2[c]c(OC(C)=O)ccc12 + [H]; 476.8
mercapto: COc1c[nH]c2cc(S)ccc12; COc1c[nH]c2[c]c(S)ccc12 + [H]; 476.8
hydroxymethyl: COc1c[nH]c2cc(CO)ccc12; COc1c[nH]c2[c]c(CO)ccc12 + [H]; 477.3
acetamido: COc1c[nH]c2cc(NC(C)=O)ccc12; COc1c[nH]c2[c]c(NC(C)=O)ccc12 + [H]; 477.9
amino: COc1c[nH]c2cc(N)ccc12; COc1c[nH]c2[c]c(N)ccc12 + [H]; 478.7
formyl: COc1c[nH]c2cc(C=O)ccc12; COc1c[nH]c2[c]c(C=O)ccc12 + [H]; 479.3
methoxycarbonyl: COC(=O)c1ccc2c(OC)c[nH]c2c1; COC(=O)c1[c]c2[nH]cc(OC)c2cc1 + [H]; 480.1
carboxy: COc1c[nH]c2cc(C(=O)O)ccc12; COc1c[nH]c2[c]c(C(=O)O)ccc12 + [H]; 480.4
hydroxy: COc1c[nH]c2cc(O)ccc12; COc1c[nH]c2[c]c(O)ccc12 + [H]; 480.5
bromo: COc1c[nH]c2cc(Br)ccc12; COc1c[nH]c2[c]c(Br)ccc12 + [H]; 480.6
ethynyl: C#Cc1ccc2c(OC)c[nH]c2c1; C#Cc1[c]c2[nH]cc(OC)c2cc1 + [H]; 480.7
trifluoromethyl: COc1c[nH]c2cc(C(F)(F)F)ccc12; COc1c[nH]c2[c]c(C(F)(F)F)ccc12 + [H]; 481.7
cyano: COc1c[nH]c2cc(C#N)ccc12; COc1c[nH]c2[c]c(C#N)ccc12 + [H]; 482.7
chloro: COc1c[nH]c2cc(Cl)ccc12; COc1c[nH]c2[c]c(Cl)ccc12 + [H]; 482.8
methylsulfonyl: COc1c[nH]c2cc(S(C)(=O)=O)ccc12; COc1c[nH]c2[c]c(S(C)(=O)=O)ccc12 + [H]; 484.0
fluoro: COc1c[nH]c2cc(F)ccc12; COc1c[nH]c2[c]c(F)ccc12 + [H]; 486.7
nitro: COc1c[nH]c2cc([N+](=O)[O-])ccc12; COc1c[nH]c2[c]c([N+](=O)[O-])ccc12 + [H]; 487.1